# Reaction thermochemistry (computed, isolated molecules, 298.15 K, machine-learned potential, ±0.03 eV)

reaction: reaction enthalpy (eV) | ΔG (eV)
COCCCCCF + methane, C ⇌ CCCCCF + dimethyl ether, COC: 0.238 | 0.178
COCCCCCF + chlorine, ClCl ⇌ COCC(Cl)CCCF + hydrogen chloride, Cl: -1.340 | -1.316
COCCCCCF + chlorine, ClCl ⇌ COCCC(Cl)CCF + hydrogen chloride, Cl: -1.416 | -1.365
COCCCCCF + methane, C ⇌ CCCF + CCCOC: 0.104 | 0.030